## Bond dissociation enthalpy by substituent (calculated, gas phase, 298.15 K, from a machine-learned potential, ±0.5 kcal/mol)

substituent	molecule	product	bond dissociation enthalpy (kcal/mol)
phenoxy	NC(Oc1ccccc1)C(=O)O	NC(Oc1ccccc1)C([O])=O + [H]	111.1
2-oxopropyl	CC(=O)CC(N)C(=O)O	CC(=O)CC(N)C([O])=O + [H]	111.3
bromo	NC(Br)C(=O)O	NC(Br)C([O])=O + [H]	112.3
carboxymethyl	NC(CC(=O)O)C(=O)O	NC(CC(=O)O)C([O])=O + [H]	109.4
4-methoxyphenyl	COc1ccc(C(N)C(=O)O)cc1	COc1ccc(C(N)C([O])=O)cc1 + [H]	109.1
4-aminophenyl	Nc1ccc(C(N)C(=O)O)cc1	Nc1ccc(C(N)C([O])=O)cc1 + [H]	109.0
nitro	NC(C(=O)O)[N+](=O)[O-]	NC(C([O])=O)[N+](=O)[O-] + [H]	112.8
fluoro	NC(F)C(=O)O	NC(F)C([O])=O + [H]	111.7
2-thienyl	NC(C(=O)O)c1cccs1	NC(C([O])=O)c1cccs1 + [H]	110.0
4-cyanophenyl	N#Cc1ccc(C(N)C(=O)O)cc1	N#Cc1ccc(C(N)C([O])=O)cc1 + [H]	110.2
propynyl	CC#CC(N)C(=O)O	CC#CC(N)C([O])=O + [H]	109.3
acetamido	CC(=O)NC(N)C(=O)O	CC(=O)NC(N)C([O])=O + [H]	113.5
phenyl	NC(C(=O)O)c1ccccc1	NC(C([O])=O)c1ccccc1 + [H]	109.5
acetoxy	CC(=O)OC(N)C(=O)O	CC(=O)OC(N)C([O])=O + [H]	110.2
4-nitrophenyl	NC(C(=O)O)c1ccc([N+](=O)[O-])cc1	NC(C([O])=O)c1ccc([N+](=O)[O-])cc1 + [H]	110.3
fluoromethyl	NC(CF)C(=O)O	NC(CF)C([O])=O + [H]	109.5
carbamoyl	NC(=O)C(N)C(=O)O	NC(=O)C(N)C([O])=O + [H]	114.9
propargyl	C#CCC(N)C(=O)O	C#CCC(N)C([O])=O + [H]	109.4
4-methylphenyl	Cc1ccc(C(N)C(=O)O)cc1	Cc1ccc(C(N)C([O])=O)cc1 + [H]	109.2
4-fluorophenyl	NC(C(=O)O)c1ccc(F)cc1	NC(C([O])=O)c1ccc(F)cc1 + [H]	109.6

substituent	molecule	product	bond dissociation enthalpy (kcal/mol)
2-hydroxyethyl	CC(=O)NC[SiH2]CCO	[CH2]NC(C)=O + OCC[SiH2]	81.3
acetoxy	CC(=O)NC[SiH2]OC(C)=O	[CH2]NC(C)=O + CC(=O)O[SiH2]	84.1
H	CC(=O)NC[SiH3]	[CH2]NC(C)=O + [SiH3]	76.5
methylthio	CS[SiH2]CNC(C)=O	CS[SiH2] + [CH2]NC(C)=O	78.5
methoxycarbonyl	COC(=O)[SiH2]CNC(C)=O	COC(=O)[SiH2] + [CH2]NC(C)=O	80.1
mercapto	CC(=O)NC[SiH2]S	[CH2]NC(C)=O + [SiH2]S	78.2
hydroxymethyl	CC(=O)NC[SiH2]CO	[CH2]NC(C)=O + OC[SiH2]	84.2
methoxymethyl	COC[SiH2]CNC(C)=O	COC[SiH2] + [CH2]NC(C)=O	81.4
vinyl	C=C[SiH2]CNC(C)=O	C=C[SiH2] + [CH2]NC(C)=O	77.6

substituent	molecule	product	bond dissociation enthalpy (kcal/mol)
chloromethyl	[SiH3]BCCCl	[SiH3][B]CCCl + [H]	100.3
4-aminophenyl	Nc1ccc(CB[SiH3])cc1	Nc1ccc(C[B][SiH3])cc1 + [H]	99.9
H	CB[SiH3]	C[B][SiH3] + [H]	99.7
propargyl	C#CCCB[SiH3]	C#CCC[B][SiH3] + [H]	100.5
trifluoromethyl	FC(F)(F)CB[SiH3]	FC(F)(F)C[B][SiH3] + [H]	100.9
carboxy	O=C(O)CB[SiH3]	O=C(O)C[B][SiH3] + [H]	100.7
methoxy	COCB[SiH3]	COC[B][SiH3] + [H]	101.7